Calculated positions (Å), displacements from the relaxed shape (Å), forces (eV/Å, ±0.009) and work on the way back, half of force times distance (eV), distorted molecules. Atoms in the order of the SMILES, hydrogens last

# CNC(=O)[C@@H](N)OC(F)(F)F

18
positions, displacements, forces, work
C -0.171 0.983 -2.874 -0.030 0.133 -0.071 0.377 -5.426 0.689 0.391
N 0.002 0.202 -1.434 0.065 -0.027 0.064 -1.612 0.181 -5.445 0.229
C 0.224 1.030 -0.451 -0.026 0.084 -0.043 0.453 -1.871 2.947 0.148
O 0.522 2.192 -0.372 -0.029 0.064 0.049 0.095 1.705 -1.255 -0.022
C 0.279 0.260 0.847 -0.006 0.088 -0.067 1.408 -4.395 1.181 0.237
N -0.123 0.963 1.937 -0.021 -0.067 -0.034 1.491 5.746 2.716 0.254
O -0.657 -0.868 0.651 -0.021 0.080 -0.122 0.805 -4.791 2.410 0.347
C -0.324 -2.196 1.479 -0.004 -0.162 -0.008 3.418 4.778 1.563 0.400
F 0.883 -2.820 1.082 0.093 -0.185 0.049 -2.914 1.596 0.548 0.270
F -0.141 -1.901 2.907 -0.043 -0.139 0.131 0.062 -0.150 -3.545 0.223
F -1.299 -2.961 1.451 0.015 -0.062 0.050 -1.640 -1.475 -1.085 -0.006
H -1.257 1.307 -2.865 -0.138 0.010 0.112 1.710 -0.135 -0.627 0.154
H 0.645 1.686 -2.921 0.034 0.055 -0.059 -0.404 0.502 0.071 -0.005
H 0.160 0.011 -3.675 0.107 -0.091 -0.109 -1.535 3.170 2.077 0.340
H -0.505 -0.749 -1.318 -0.066 -0.059 0.036 1.397 2.691 0.120 0.123
H 1.268 -0.259 1.034 -0.014 0.003 0.010 -0.605 0.687 -0.875 -0.001
H 0.430 0.907 2.890 0.036 0.055 0.062 -1.257 -0.586 -2.900 0.129
H 0.166 1.986 1.569 0.145 -0.006 -0.114 -1.247 -2.226 1.409 0.164

Sum of the work: 3.374 eV. Energy above the relaxed shape: 3.835 eV

# C=CCC(=O)/C=C\S

16
positions, displacements, forces, work
C 2.563 -0.841 0.533 0.028 -0.030 0.010 -2.387 3.015 -0.750 0.082
C 1.492 -0.239 1.099 -0.006 -0.032 -0.004 0.592 0.770 -0.681 0.013
C 0.799 1.024 0.544 -0.007 0.023 -0.002 0.315 -0.895 0.004 0.011
C -0.665 0.681 0.225 -0.023 0.002 0.008 0.873 0.276 -0.559 0.012
O -1.578 1.126 0.902 -0.031 0.014 -0.017 -0.118 0.023 0.279 0.000
C -0.845 -0.167 -0.956 0.012 0.010 -0.005 -0.656 0.366 0.854 0.004
C -2.038 -0.575 -1.417 0.016 0.002 0.013 0.098 -1.033 -1.456 0.010
S -3.606 -0.248 -0.862 0.033 -0.016 -0.021 -0.571 0.466 0.741 0.021
H 2.972 -0.443 -0.384 0.017 -0.004 0.019 0.045 -0.011 -0.103 0.001
H 3.004 -1.652 0.939 0.010 0.032 -0.023 1.279 -2.442 1.274 0.047
H 1.088 -0.563 2.042 -0.011 0.038 0.012 -0.028 -0.371 0.175 0.006
H 1.331 1.328 -0.379 0.013 -0.006 -0.021 -0.369 -0.015 0.452 0.007
H 0.802 1.833 1.285 0.007 0.022 0.013 0.059 -0.239 -0.229 0.004
H 0.021 -0.497 -1.457 -0.007 0.020 0.014 0.860 -0.297 -0.442 0.009
H -2.074 -1.240 -2.317 -0.002 -0.035 -0.005 0.182 0.686 0.859 0.014
H -3.202 0.525 0.195 0.016 0.012 -0.002 -0.175 -0.298 -0.419 0.003

Sum of the work: 0.245 eV. Energy above the relaxed shape: 0.240 eV